Bond strengths (computed, gas phase, 298.15 K, machine-learned potential, ±0.5 kcal/mol)

OC1CCCC1F

bond: radicals formed | bond dissociation enthalpy (kcal/mol)
- C-O: hydroxyl radical ([OH]) + FC1[CH]CCC1 | 93.4
- C-F: OC1[CH]CCC1 + fluorine atom ([F]) | 112.9
- O-H: [O]C1CCCC1F + hydrogen atom ([H]) | 105.6
- C-H: O[C]1CCCC1F + hydrogen atom ([H]) | 93.1
- C-H: OC1[CH]CCC1F + hydrogen atom ([H]) | 97.5
- C-H: OC1C[CH]CC1F + hydrogen atom ([H]) | 96.9
- C-H: OC1CC[CH]C1F + hydrogen atom ([H]) | 97.7
- C-H: OC1CCC[C]1F + hydrogen atom ([H]) | 98.8

OC1CCCC1c1ccccc1

- C-O: hydroxyl radical ([OH]) + [CH]1CCCC1c1ccccc1 | 93.8
- C-C: OC1[CH]CCC1 + phenyl radical ([c]1ccccc1) | 100.7
- O-H: [O]C1CCCC1c1ccccc1 + hydrogen atom ([H]) | 105.4
- C-H: O[C]1CCCC1c1ccccc1 + hydrogen atom ([H]) | 93.0
- C-H: OC1[CH]CCC1c1ccccc1 + hydrogen atom ([H]) | 98.1
- C-H: OC1C[CH]CC1c1ccccc1 + hydrogen atom ([H]) | 96.7
- C-H: OC1CC[CH]C1c1ccccc1 + hydrogen atom ([H]) | 96.6
- C-H: OC1CCC[C]1c1ccccc1 + hydrogen atom ([H]) | 84.8
- C-H: OC1CCCC1c1[c]cccc1 + hydrogen atom ([H]) | 112.2
- C-H: OC1CCCC1c1c[c]ccc1 + hydrogen atom ([H]) | 112.5
- C-H: OC1CCCC1c1cc[c]cc1 + hydrogen atom ([H]) | 112.9

OCC1CCCC1CO

- C-O: hydroxyl radical ([OH]) + [CH2]C1CCCC1CO | 96.7
- C-C: [CH2]O + OCC1[CH]CCC1 | 86.1
- O-H: [O]CC1CCCC1CO + hydrogen atom ([H]) | 106.5
- C-H: O[CH]C1CCCC1CO + hydrogen atom ([H]) | 93.1
- C-H: OC[C]1CCCC1CO + hydrogen atom ([H]) | 95.0
- C-H: OCC1[CH]CCC1CO + hydrogen atom ([H]) | 96.4
- C-H: OCC1C[CH]CC1CO + hydrogen atom ([H]) | 96.3

OCC1CCCC1Cc1ccccc1

- C-O: hydroxyl radical ([OH]) + [CH2]C1CCCC1Cc1ccccc1 | 94.5
- C-C: [CH2]O + [CH]1CCCC1Cc1ccccc1 | 84.8
- C-C: OCC1[CH]CCC1 + benzyl radical ([CH2]c1ccccc1) | 75.6
- C-C: [CH2]C1CCCC1CO + phenyl radical ([c]1ccccc1) | 103.9
- O-H: [O]CC1CCCC1Cc1ccccc1 + hydrogen atom ([H]) | 104.5
- C-H: O[CH]C1CCCC1Cc1ccccc1 + hydrogen atom ([H]) | 95.5
- C-H: OC[C]1CCCC1Cc1ccccc1 + hydrogen atom ([H]) | 96.6
- C-H: OCC1[CH]CCC1Cc1ccccc1 + hydrogen atom ([H]) | 97.5
- C-H: OCC1C[CH]CC1Cc1ccccc1 + hydrogen atom ([H]) | 97.9
- C-H: OCC1CC[CH]C1Cc1ccccc1 + hydrogen atom ([H]) | 97.8
- C-H: OCC1CCC[C]1Cc1ccccc1 + hydrogen atom ([H]) | 95.8
- C-H: OCC1CCCC1[CH]c1ccccc1 + hydrogen atom ([H]) | 87.5
- C-H: OCC1CCCC1Cc1[c]cccc1 + hydrogen atom ([H]) | 112.3
- C-H: OCC1CCCC1Cc1c[c]ccc1 + hydrogen atom ([H]) | 112.4
- C-H: OCC1CCCC1Cc1cc[c]cc1 + hydrogen atom ([H]) | 113.0

OCC1CCCC1F

- C-O: hydroxyl radical ([OH]) + [CH2]C1CCCC1F | 94.6
- C-C: [CH2]O + FC1[CH]CCC1 | 84.3
- C-F: OCC1[CH]CCC1 + fluorine atom ([F]) | 113.2
- O-H: [O]CC1CCCC1F + hydrogen atom ([H]) | 104.9
- C-H: O[CH]C1CCCC1F + hydrogen atom ([H]) | 94.0
- C-H: OC[C]1CCCC1F + hydrogen atom ([H]) | 95.4
- C-H: OCC1[CH]CCC1F + hydrogen atom ([H]) | 96.9
- C-H: OCC1C[CH]CC1F + hydrogen atom ([H]) | 96.8
- C-H: OCC1CC[CH]C1F + hydrogen atom ([H]) | 97.1
- C-H: OCC1CCC[C]1F + hydrogen atom ([H]) | 98.5

OCC1CCCC1S

- C-O: hydroxyl radical ([OH]) + [CH2]C1CCCC1S | 94.8
- C-C: [CH2]O + SC1[CH]CCC1 | 84.2
- C-S: OCC1[CH]CCC1 + sulfanyl radical ([SH]) | 73.3
- O-H: [O]CC1CCCC1S + hydrogen atom ([H]) | 105.8
- C-H: O[CH]C1CCCC1S + hydrogen atom ([H]) | 95.6
- C-H: OC[C]1CCCC1S + hydrogen atom ([H]) | 94.3
- C-H: OCC1[CH]CCC1S + hydrogen atom ([H]) | 97.2
- C-H: OCC1C[CH]CC1S + hydrogen atom ([H]) | 96.5
- C-H: OCC1CC[CH]C1S + hydrogen atom ([H]) | 95.9
- C-H: OCC1CCC[C]1S + hydrogen atom ([H]) | 90.9
- S-H: OCC1CCCC1[S] + hydrogen atom ([H]) | 87.6